Bond dissociation enthalpies (calculated, gas phase, 298.15 K, some bonds left out, from a machine-learned potential, ±2 kJ/mol)

NC(=O)C1(N)CCCC1:

bond	radicals formed	bond dissociation enthalpy (kJ/mol)
C-N	NC(=O)[C]1CCCC1 + [NH2]	334.1
C-C	N[C]=O + N[C]1CCCC1	339.3
C-H	NC(=O)C1(N)C[CH]CC1 + [H]	401.7
C-H	NC(=O)C1(N)[CH]CCC1 + [H]	406.5
C-N	[NH2] + NC1([C]=O)CCCC1	413.3
N-H	[NH]C1(C(N)=O)CCCC1 + [H]	417.3
N-H	[NH]C(=O)C1(N)CCCC1 + [H]	472.8

NC(=O)C1(N)OC1Cl:

bond	radicals formed	bond dissociation enthalpy (kJ/mol)
C-Cl	NC(=O)C1(N)[CH]O1 + [Cl]	368.6
C-C	N[C]=O + N[C]1OC1Cl	387.0
C-N	NC(=O)[C]1OC1Cl + [NH2]	412.1
N-H	[NH]C1(C(N)=O)OC1Cl + [H]	427.7
C-N	[NH2] + NC1([C]=O)OC1Cl	434.8
N-H	[NH]C(=O)C1(N)OC1Cl + [H]	482.3

NC(=O)C1(O)CCC1:

bond	radicals formed	bond dissociation enthalpy (kJ/mol)
C-C	N[C]=O + O[C]1CCC1	358.9
C-O	NC(=O)[C]1CCC1 + [OH]	389.4
C-N	[NH2] + O=[C]C1(O)CCC1	415.2
C-H	NC(=O)C1(O)[CH]CC1 + [H]	416.0
C-H	NC(=O)C1(O)C[CH]C1 + [H]	420.0
O-H	NC(=O)C1([O])CCC1 + [H]	423.8
N-H	[NH]C(=O)C1(O)CCC1 + [H]	471.1

NC(=O)C12CCC(C#Cc3nnno3)CC1NNC2:

bond	radicals formed	bond dissociation enthalpy (kJ/mol)
N-H	NC(=O)C12CCC(C#Cc3nnno3)CC1[N]NC2 + [H]	326.7
N-H	NC(=O)C12CCC(C#Cc3nnno3)CC1N[N]C2 + [H]	330.8
C-C	N[C]=O + C(#CC1CC[C]2CNNC2C1)c1nnno1	358.5
C-H	NC(=O)C12CC[C](C#Cc3nnno3)CC1NNC2 + [H]	363.4
C-H	NC(=O)C12CCC(C#Cc3nnno3)C[C]1NNC2 + [H]	379.9
C-H	NC(=O)C12[CH]NNC1CC(C#Cc1nnno1)CC2 + [H]	390.0
C-H	NC(=O)C12[CH]CC(C#Cc3nnno3)CC1NNC2 + [H]	417.0
C-N	[NH2] + O=[C]C12CCC(C#Cc3nnno3)CC1NNC2	418.5
C-H	NC(=O)C12CCC(C#Cc3nnno3)[CH]C1NNC2 + [H]	421.6
C-H	NC(=O)C12C[CH]C(C#Cc3nnno3)CC1NNC2 + [H]	429.1
N-H	[NH]C(=O)C12CCC(C#Cc3nnno3)CC1NNC2 + [H]	474.4
C-C	NC(=O)C12CC[CH]CC1NNC2 + [C]#Cc1nnno1	543.7

NC(=O)C12CCCCCSC1CC2:

bond	radicals formed	bond dissociation enthalpy (kJ/mol)
C-C	N[C]=O + C1CCSC2CC[C]2CC1	351.9
C-H	NC(=O)C12CCCCCS[C]1CC2 + [H]	373.0
C-H	NC(=O)C12CCCC[CH]SC1CC2 + [H]	386.3
C-H	NC(=O)C12CCC[CH]CSC1CC2 + [H]	392.6
C-H	NC(=O)C12CC[CH]CCSC1CC2 + [H]	395.7
C-H	NC(=O)C12[CH]CCCCSC1CC2 + [H]	402.4
C-H	NC(=O)C12C[CH]CCCSC1CC2 + [H]	403.3
C-N	[NH2] + O=[C]C12CCCCCSC1CC2	408.1
C-H	NC(=O)C12C[CH]C1SCCCCC2 + [H]	413.0
C-H	NC(=O)C12[CH]CC1SCCCCC2 + [H]	415.6
N-H	[NH]C(=O)C12CCCCCSC1CC2 + [H]	461.3